**Computed electron affinities of radicals (isolated molecules, 298.15 K, machine-learned potential, ±0.6 kcal/mol)**

radical,anion,electron affinity (kcal/mol)
[CH2]C(=O)CCOC1CCC(C(N)=O)S1,[CH2-]C(=O)CCOC1CCC(C(N)=O)S1,59.5
CC(=O)[CH]COC1CCC(C(N)=O)S1,CC(=O)[CH-]COC1CCC(C(N)=O)S1,62.4
CC(=O)CCOC1CC[C](C(N)=O)S1,CC(=O)CCOC1CC[C-](C(N)=O)S1,37.3
CC(=O)CCOC1CCC(C([NH])=O)S1,CC(=O)CCOC1CCC(C([NH-])=O)S1,76.1
[CH2]C(=O)CCc1nc(NCO)ns1,[CH2-]C(=O)CCc1nc(NCO)ns1,57.8
CC(=O)[CH]Cc1nc(NCO)ns1,CC(=O)[CH-]Cc1nc(NCO)ns1,58.4
CC(=O)CCc1nc([N]CO)ns1,CC(=O)CCc1nc([N-]CO)ns1,60.5
CC(=O)CCc1nc(NC[O])ns1,CC(=O)CCc1nc(NC[O-])ns1,57.4
[CH2]C(=O)CN(C)c1c(O)ccc2c1NC(C)C2,[CH2-]C(=O)CN(C)c1c(O)ccc2c1NC(C)C2,64.3
CC(=O)[CH]N(C)c1c(O)ccc2c1NC(C)C2,CC(=O)[CH-]N(C)c1c(O)ccc2c1NC(C)C2,49.1
CC(=O)CN(C)c1c([O])ccc2c1NC(C)C2,CC(=O)CN(C)c1c([O-])ccc2c1NC(C)C2,50.8
CC(=O)CN(C)c1c(O)ccc2c1[N]C(C)C2,CC(=O)CN(C)c1c(O)ccc2c1[N-]C(C)C2,43.1
[CH2]C(=O)CNC1NCCCN1,[CH2-]C(=O)CNC1NCCCN1,52.4
CC(=O)[CH]NC1NCCCN1,CC(=O)[CH-]NC1NCCCN1,32.2
CC(=O)C[N]C1NCCCN1,CC(=O)C[N-]C1NCCCN1,36.2
CC(=O)CNC1[N]CCCN1,CC(=O)CNC1[N-]CCCN1,29.6